Computed conformers (gas phase, atoms numbered as in the SMILES, hydrogens last, ±0.1 kcal/mol)

CN([C@H]1CC[C@@H](N)S1)[C@H]1CCc2nnncc21:

| conformer | shape | relative energy (kcal/mol) |
| --- | --- | --- |
| 1 | C1-N2-C3-C4 -60°; C5-C6-N7-H27 -179°; C1-N2-C9-C10 -53° | 0.00 |
| 2 | C1-N2-C3-C4 -61°; C5-C6-N7-H27 166°; C1-N2-C9-C10 -54° | 0.61 |
| 3 | C1-N2-C3-C4 -56°; C5-C6-N7-H27 66°; C1-N2-C9-C10 74° | 1.03 |
| 4 | C1-N2-C3-C4 171°; C5-C6-N7-H27 -176°; C1-N2-C9-C10 -83° | 1.63 |
| 5 | C1-N2-C3-C4 -58°; C5-C6-N7-H27 -61°; C1-N2-C9-C10 -53° | 2.09 |

CN([C@H]1CC[C@@H](N)S1)[C@@H]1CCc2nnncc21:

| conformer | shape | relative energy (kcal/mol) |
| --- | --- | --- |
| 1 | C1-N2-C3-C4 159°; C5-C6-N7-H27 -178°; C1-N2-C9-C10 45° | 0.00 |
| 2 | C1-N2-C3-C4 176°; C5-C6-N7-H27 -174°; C1-N2-C9-C10 50° | 0.31 |
| 3 | C1-N2-C3-C4 60°; C5-C6-N7-H27 65°; C1-N2-C9-C10 55° | 0.51 |
| 4 | C1-N2-C3-C4 61°; C5-C6-N7-H27 65°; C1-N2-C9-C10 57° | 0.92 |
| 5 | C1-N2-C3-C4 158°; C5-C6-N7-H27 56°; C1-N2-C9-C10 43° | 1.88 |

COc1cc(C(=O)O)nc(CN)n1:

| conformer | shape | relative energy (kcal/mol) |
| --- | --- | --- |
| 1 | C1-O2-C3-C4 180°; C4-C5-C6-O7 0°; C5-C6-O8-H18 0°; N9-C10-C11-N12 -164°; C10-C11-N12-H21 -53°; hydrogen bond O8-H···N9 1.98 Å | 0.00 |
| 2 | C1-O2-C3-C4 -179°; C4-C5-C6-O7 -1°; C5-C6-O8-H18 0°; N9-C10-C11-N12 -61°; C10-C11-N12-H21 56°; hydrogen bond O8-H···N9 1.98 Å | 0.41 |
| 3 | C1-O2-C3-C4 180°; C4-C5-C6-O7 3°; C5-C6-O8-H18 0°; N9-C10-C11-N12 -19°; C10-C11-N12-H21 172°; hydrogen bond O8-H···N9 1.98 Å | 0.79 |
| 4 | C1-O2-C3-C4 180°; C4-C5-C6-O7 1°; C5-C6-O8-H18 180°; N9-C10-C11-N12 -5°; C10-C11-N12-H21 -60° | 2.84 |
| 5 | C1-O2-C3-C4 -180°; C4-C5-C6-O7 0°; C5-C6-O8-H18 -180°; N9-C10-C11-N12 -141°; C10-C11-N12-H21 -51° | 3.47 |

N#CCOCOCN:

| conformer | shape | relative energy (kcal/mol) |
| --- | --- | --- |
| 1 | C2-C3-O4-C5 -84°; C3-O4-C5-O6 57°; O4-C5-O6-C7 72°; C5-O6-C7-N8 -168°; O6-C7-N8-H15 -57° | 0.00 |
| 2 | C2-C3-O4-C5 68°; C3-O4-C5-O6 65°; O4-C5-O6-C7 73°; C5-O6-C7-N8 -85°; O6-C7-N8-H15 61° | 0.95 |
| 3 | C2-C3-O4-C5 69°; C3-O4-C5-O6 65°; O4-C5-O6-C7 72°; C5-O6-C7-N8 175°; O6-C7-N8-H15 -57° | 0.97 |
| 4 | C2-C3-O4-C5 -87°; C3-O4-C5-O6 67°; O4-C5-O6-C7 79°; C5-O6-C7-N8 -80°; O6-C7-N8-H15 -59° | 1.03 |
| 5 | C2-C3-O4-C5 -178°; C3-O4-C5-O6 -64°; O4-C5-O6-C7 -72°; C5-O6-C7-N8 -179°; O6-C7-N8-H15 -63° | 2.22 |

FC(F)(F)Oc1nc(OCc2ccccc2)no1:

| conformer | shape | relative energy (kcal/mol) |
| --- | --- | --- |
| 1 | F1-C2-O5-C6 -179°; C2-O5-C6-N7 0°; N7-C8-O9-C10 175°; C8-O9-C10-C11 -78°; O9-C10-C11-C12 115° | 0.00 |
| 2 | F1-C2-O5-C6 -180°; C2-O5-C6-N7 0°; N7-C8-O9-C10 180°; C8-O9-C10-C11 -179°; O9-C10-C11-C12 -90° | 0.33 |
| 3 | F1-C2-O5-C6 61°; C2-O5-C6-N7 0°; N7-C8-O9-C10 -180°; C8-O9-C10-C11 179°; O9-C10-C11-C12 -56° | 0.40 |
| 4 | F1-C2-O5-C6 -63°; C2-O5-C6-N7 5°; N7-C8-O9-C10 -19°; C8-O9-C10-C11 -71°; O9-C10-C11-C12 -67° | 0.96 |
| 5 | F1-C2-O5-C6 179°; C2-O5-C6-N7 -176°; N7-C8-O9-C10 176°; C8-O9-C10-C11 -78°; O9-C10-C11-C12 113° | 1.65 |

CS(=O)(=O)C1(S(C)(=O)=O)C[C@](C(N)(F)F)(C(F)(F)F)C[C@H]1C#N:

| conformer | shape | relative energy (kcal/mol) |
| --- | --- | --- |
| 1 | C1-S2-C5-S6 -67°; S2-C5-S6-C7 -76°; C10-C11-C12-N13 41°; C11-C12-N13-H32 178°; C10-C11-C16-F17 174°; hydrogen bond N13-H···O9 2.03 Å | 0.00 |
| 2 | C1-S2-C5-S6 51°; S2-C5-S6-C7 62°; C10-C11-C12-N13 36°; C11-C12-N13-H32 50°; C10-C11-C16-F17 174°; hydrogen bond N13-H···O3 2.01 Å | 0.17 |
| 3 | C1-S2-C5-S6 -78°; S2-C5-S6-C7 -66°; C10-C11-C12-N13 169°; C11-C12-N13-H32 -173°; C10-C11-C16-F17 176° | 1.38 |
| 4 | C1-S2-C5-S6 47°; S2-C5-S6-C7 59°; C10-C11-C12-N13 169°; C11-C12-N13-H32 -171°; C10-C11-C16-F17 54° | 1.46 |
| 5 | C1-S2-C5-S6 47°; S2-C5-S6-C7 61°; C10-C11-C12-N13 -176°; C11-C12-N13-H32 -52°; C10-C11-C16-F17 66° | 3.63 |